Computed conformers (isolated molecules, atoms numbered as in the SMILES, hydrogens last, ±0.4 kJ/mol)

**CC[C@H]1CC[C@@H]2NCCC[C@H]2C1**

conformer,shape,relative energy (kJ/mol)
1,C1-C2-C3-C4 174°; C2 on C3 equatorial; N7 on C6 equatorial; C10 on C11 equatorial; C5 on C6 equatorial; C12 on C11 equatorial,0.00
2,C1-C2-C3-C4 63°; C2 on C3 equatorial; N7 on C6 equatorial; C10 on C11 equatorial; C5 on C6 equatorial; C12 on C11 equatorial,0.10
3,C1-C2-C3-C4 -62°; C2 on C3 equatorial; N7 on C6 equatorial; C10 on C11 equatorial; C5 on C6 equatorial; C12 on C11 equatorial,3.67
4,C1-C2-C3-C4 175°,30.27
5,C1-C2-C3-C4 64°,30.31

**CC[C@H]1CC[C@@H]2NCCC[C@@H]2C1**

conformer,shape,relative energy (kJ/mol)
1,C1-C2-C3-C4 58°,0.00
2,C1-C2-C3-C4 -71°; C2 on C3 axial; N7 on C6 axial; C10 on C11 equatorial; C5 on C6 equatorial; C12 on C11 axial,1.08
3,C1-C2-C3-C4 66°,2.71
4,C1-C2-C3-C4 63°,4.74
5,C1-C2-C3-C4 174°,4.83